Deprotonation enthalpies (calculated, gas phase, 298.15 K, from a machine-learned potential, ±2 kJ/mol)

C=CCC1=CCCS1(=O)=O

| ion formed | atom | deprotonation enthalpy (kJ/mol) |
| --- | --- | --- |
| C=CCC1=CC[CH-]S1(=O)=O | C | 1552.2 |

O=C1C=CC=CC1C(F)F

| ion formed | atom | deprotonation enthalpy (kJ/mol) |
| --- | --- | --- |
| O=c1cccc[c-]1C(F)F | C | 1337.8 |